Calculated electron affinities of radicals (isolated molecules, 298.15 K, ±0.5 kcal/mol):

radical: anion; electron affinity (kcal/mol)
[C]#CCC(C=C)OC=C: [C-]#CCC(C=C)OC=C; 73.1
[O]Cc1nnns1: [O-]Cc1nnns1; 70.7
C=C([O])CCOC: C=C([O-])CCOC; 44.4
C=CC1CC1[N]C(C)=O: C=CC1CC1[N-]C(C)=O; 60.2
[CH2]C(=O)NC1CC1C=C: C=CC1CC1NC([CH2-])=O; 39.1
C=CC(C[O])OC(C)=O: C=CC(C[O-])OC(C)=O; 52.5
[CH2]C(=O)OC(C=C)CO: C=CC(CO)OC([CH2-])=O; 52.6
Fc1csc([S])n1: Fc1csc([S-])n1; 67.7